Calculated proton affinity by substituent (isolated molecules, 298.15 K, machine-learned potential, ±0.6 kcal/mol):

substituent: molecule, product, proton affinity (kcal/mol)
nitro: NC(C(=O)NCC1CC1)[N+](=O)[O-], NC(C(=[OH+])NCC1CC1)[N+](=O)[O-], 211.6
cyano: N#CC(N)C(=O)NCC1CC1, N#CC(N)C(=[OH+])NCC1CC1, 213.0
chloro: NC(Cl)C(=O)NCC1CC1, NC(Cl)C(=[OH+])NCC1CC1, 215.7
methylsulfonyl: CS(=O)(=O)C(N)C(=O)NCC1CC1, CS(=O)(=O)C(N)C(=[OH+])NCC1CC1, 215.7
bromo: NC(Br)C(=O)NCC1CC1, NC(Br)C(=[OH+])NCC1CC1, 216.3
fluoro: NC(F)C(=O)NCC1CC1, NC(F)C(=[OH+])NCC1CC1, 217.1
trifluoromethyl: NC(C(=O)NCC1CC1)C(F)(F)F, NC(C(=[OH+])NCC1CC1)C(F)(F)F, 217.1
formyl: NC(C=O)C(=O)NCC1CC1, NC(C=O)C(=[OH+])NCC1CC1, 217.2
carboxy: NC(C(=O)O)C(=O)NCC1CC1, NC(C(=O)O)C(=[OH+])NCC1CC1, 217.3
hydroxy: NC(O)C(=O)NCC1CC1, NC(O)C(=[OH+])NCC1CC1, 217.5
acetyl: CC(=O)C(N)C(=O)NCC1CC1, CC(=O)C(N)C(=[OH+])NCC1CC1, 220.4
mercapto: NC(S)C(=O)NCC1CC1, NC(S)C(=[OH+])NCC1CC1, 220.5
4-nitrophenyl: NC(C(=O)NCC1CC1)c1ccc([N+](=O)[O-])cc1, NC(C(=[OH+])NCC1CC1)c1ccc([N+](=O)[O-])cc1, 220.7
carbamoyl: NC(=O)C(N)C(=O)NCC1CC1, NC(=O)C(N)C(=[OH+])NCC1CC1, 221.3
acetoxy: CC(=O)OC(N)C(=O)NCC1CC1, CC(=O)OC(N)C(=[OH+])NCC1CC1, 223.5
ethynyl: C#CC(N)C(=O)NCC1CC1, C#CC(N)C(=[OH+])NCC1CC1, 223.5
H: NCC(=O)NCC1CC1, NCC(=[OH+])NCC1CC1, 223.7
methylthio: CSC(N)C(=O)NCC1CC1, CSC(N)C(=[OH+])NCC1CC1, 224.0
acetamido: CC(=O)NC(N)C(=O)NCC1CC1, CC(=O)NC(N)C(=[OH+])NCC1CC1, 224.5
methyl: CC(N)C(=O)NCC1CC1, CC(N)C(=[OH+])NCC1CC1, 224.6
amino: NC(N)C(=O)NCC1CC1, NC(N)C(=[OH+])NCC1CC1, 224.8
methoxy: COC(N)C(=O)NCC1CC1, COC(N)C(=[OH+])NCC1CC1, 224.8
hydroxymethyl: NC(CO)C(=O)NCC1CC1, NC(CO)C(=[OH+])NCC1CC1, 225.0
methoxycarbonyl: COC(=O)C(N)C(=O)NCC1CC1, COC(=O)C(N)C(=[OH+])NCC1CC1, 225.2
vinyl: C=CC(N)C(=O)NCC1CC1, C=CC(N)C(=[OH+])NCC1CC1, 225.6
ethyl: CCC(N)C(=O)NCC1CC1, CCC(N)C(=[OH+])NCC1CC1, 226.0
isopropyl: CC(C)C(N)C(=O)NCC1CC1, CC(C)C(N)C(=[OH+])NCC1CC1, 227.1
tert-butyl: CC(C)(C)C(N)C(=O)NCC1CC1, CC(C)(C)C(N)C(=[OH+])NCC1CC1, 227.3
dimethylamino: CN(C)C(N)C(=O)NCC1CC1, CN(C)C(N)C(=[OH+])NCC1CC1, 227.8
cyclopropyl: NC(C(=O)NCC1CC1)C1CC1, NC(C(=[OH+])NCC1CC1)C1CC1, 228.1
benzyl: NC(Cc1ccccc1)C(=O)NCC1CC1, NC(Cc1ccccc1)C(=[OH+])NCC1CC1, 228.1
phenyl: NC(C(=O)NCC1CC1)c1ccccc1, NC(C(=[OH+])NCC1CC1)c1ccccc1, 228.2
aminomethyl: NCC(N)C(=O)NCC1CC1, NCC(N)C(=[OH+])NCC1CC1, 228.8
4-methoxyphenyl: COc1ccc(C(N)C(=O)NCC2CC2)cc1, COc1ccc(C(N)C(=[OH+])NCC2CC2)cc1, 229.4